## Computed conformers of CC(=O)C[C@@H]1C[C@@H]1O (isolated molecules, atoms numbered as in the SMILES, hydrogens last, from a machine-learned potential, ±0.4 kJ/mol)

conformer: shape | ΔE (kJ/mol)
- 1: C1-C2-C4-C5 144°; C2-C4-C5-C6 141°; C6-C7-O8-H18 -134°; hydrogen bond O8-H···O3 2.04 Å | 0.0
- 2: C1-C2-C4-C5 -97°; C2-C4-C5-C6 161°; C6-C7-O8-H18 72° | 10.8
- 3: C1-C2-C4-C5 -45°; C2-C4-C5-C6 162°; C6-C7-O8-H18 71° | 10.8
- 4: C1-C2-C4-C5 -134°; C2-C4-C5-C6 151°; C6-C7-O8-H18 75° | 11.3
- 5: C1-C2-C4-C5 171°; C2-C4-C5-C6 -87°; C6-C7-O8-H18 75° | 11.6

18
CC(=O)C[C@@H]1C[C@@H]1O conformer 1, 0.0 kJ/mol
C -0.3257 -2.7794 0.2720
C -0.0595 -1.4115 -0.2912
O 0.3478 -1.2607 -1.4260
C -0.3613 -0.2282 0.6092
C 0.6025 0.9167 0.4468
C 0.0836 2.3380 0.4982
C 0.5411 1.7544 -0.7961
O -0.4386 1.4681 -1.7432
H -0.2176 -3.5330 -0.5012
H 0.3787 -2.9750 1.0818
H -1.3263 -2.8170 0.7033
H -0.4067 -0.5567 1.6483
H -1.3691 0.0972 0.3366
H 1.5902 0.7449 0.8537
H 0.6897 3.0963 0.9687
H -0.9841 2.4569 0.6091
H 1.4829 2.1050 -1.1999
H -0.2278 0.5840 -2.0701

18
CC(=O)C[C@@H]1C[C@@H]1O conformer 2, 10.8 kJ/mol
C 0.0670 -2.1941 -0.9829
C 0.6665 -0.8935 -1.4401
O 0.7920 -0.6130 -2.6129
C 1.0831 0.0930 -0.3644
C -0.0135 1.1138 -0.1724
C -0.0667 1.9297 1.0978
C -1.1074 0.8853 0.8210
O -1.0675 -0.3167 1.5392
H -0.7024 -2.0061 -0.2344
H -0.3333 -2.7407 -1.8308
H 0.8434 -2.7877 -0.4968
H 1.2795 -0.4196 0.5760
H 1.9892 0.5954 -0.7013
H -0.3079 1.6205 -1.0814
H 0.6639 1.6799 1.8539
H -0.3429 2.9712 1.0386
H -2.1023 1.2154 0.5509
H -1.3408 -0.1327 2.4399

18
CC(=O)C[C@@H]1C[C@@H]1O conformer 3, 10.8 kJ/mol
C -1.8379 1.2145 -0.0332
C -0.8345 1.3829 1.0767
O -1.0557 2.0854 2.0393
C 0.4842 0.6463 0.9380
C 0.3328 -0.7843 0.4894
C 1.5280 -1.5172 -0.0745
C 0.3814 -1.1383 -0.9631
O 0.5455 -0.0792 -1.8636
H -2.6509 1.9210 0.0994
H -1.3577 1.3427 -1.0024
H -2.2337 0.1980 -0.0112
H 0.9968 0.7056 1.8966
H 1.0781 1.1890 0.1991
H -0.3443 -1.3829 1.0851
H 1.6705 -2.5568 0.1770
H 2.4310 -0.9352 -0.1907
H -0.2791 -1.9238 -1.3080
H 1.1454 -0.3678 -2.5538

18
CC(=O)C[C@@H]1C[C@@H]1O conformer 4, 11.3 kJ/mol
C 0.5779 -2.5044 -0.4127
C 0.0682 -1.5559 0.6356
O 0.3905 -1.6410 1.8003
C -0.8766 -0.4614 0.1677
C -0.4793 0.8703 0.7468
C -0.7821 2.1393 -0.0144
C 0.6262 1.6281 0.0938
O 1.2125 1.0139 -1.0218
H 1.2065 -3.2655 0.0379
H -0.2609 -2.9670 -0.9346
H 1.1424 -1.9328 -1.1504
H -1.8807 -0.7296 0.5055
H -0.8912 -0.4196 -0.9194
H -0.5102 0.9192 1.8248
H -1.0555 3.0274 0.5348
H -1.2574 2.0201 -0.9777
H 1.3198 2.1593 0.7323
H 1.4498 1.6995 -1.6484